## Tautomeric equilibria (computed, isolated molecules, 298.15 K, ±1.5 kJ/mol)

tautomer A: tautomer B; ΔH (A to B) (kJ/mol); ΔG (A to B) (kJ/mol)
- O=C(O)CC[N+](=O)[O-]: [O-][N+](O)=CC=C(O)O; 95.8; 98.6
- O=C(O)CC[N+](=O)[O-]: O=[N+]([O-])CC=C(O)O; 85.4; 88.3
- O=C(O)CC[N+](=O)[O-]: O=C(O)CC=[N+]([O-])O; 51.7; 54.6